Geometry of CC(C)[C@H]1C[C@H]2CCN[C@@H](CO)[C@H]2CC[C@H](S(N)(=O)=O)C1, C15H30N2O3S, calculated (gas phase, Å, at the energy minimum)

51
CC(C)[C@H]1C[C@H]2CCN[C@@H](CO)[C@H]2CC[C@H](S(N)(=O)=O)C1 C15H30N2O3S
H -1.4901 -3.0851 -1.0361
H -3.0421 -1.8915 -2.5148
C -0.8021 -1.0415 -0.9884
H -0.6585 1.1006 -1.0726
N 1.9076 3.5267 1.8128
C -3.1820 -1.8075 -1.4343
H -3.5857 2.1304 -0.3492
H -2.4069 0.3856 -2.5348
C 3.1504 -1.6616 1.2461
H 3.8097 -0.4762 -0.3949
H -1.5068 -0.3442 1.3787
C 1.6569 0.9044 0.1607
H 3.1101 -0.8225 1.9391
H -0.5749 -1.0627 -2.0619
O 3.2333 1.5935 2.6410
H 0.9663 0.0826 2.0638
C -0.4994 1.5516 1.4533
H 4.1072 -2.1616 1.3979
H 2.6963 1.2089 0.2890
H -3.9287 -0.3838 -0.1863
H 1.2122 1.6380 -0.5103
H 2.5954 -3.2157 -0.9568
C 1.6891 -0.4920 -0.5131
C -1.5251 0.6018 0.8334
H -3.9497 -2.5272 -1.1513
H -4.8391 1.1527 -2.1786
H 1.4322 4.2384 2.3486
C -1.8678 -2.1091 -0.7217
H 3.1520 -2.0860 -2.1939
O -4.4020 2.0102 -2.2432
H 1.7018 -0.3007 -1.5924
C 3.2721 -2.3833 -1.1513
C -1.3582 0.3596 -0.6783
C 0.9382 1.0276 1.5144
H -2.5695 2.6781 -1.6861
H -2.0525 -2.1799 0.3550
N -3.6807 -0.4593 -1.1687
H 0.2728 -1.4400 0.8331
C 3.0214 -1.2118 -0.2062
O 1.1442 2.2587 3.8157
C 0.4803 -1.3911 -0.2387
H 2.3664 -2.3747 1.5070
H -0.4947 2.4910 0.8936
H 4.2872 -2.7585 -1.0226
H -2.5075 1.0317 1.0361
H -0.8178 1.7812 2.4700
S 1.8882 2.0808 2.6076
C -2.6563 0.5374 -1.4784
H 0.7419 -2.4121 -0.5236
H 2.8515 3.7928 1.5731
C -3.2865 1.9154 -1.3815

Rotational constants (GHz): 0.373, 0.189, 0.141